Proton affinities (computed, gas phase, 298.15 K, ±1.9 kJ/mol)

Sc1cc(Cl)n[nH]1:

| ion formed | atom | proton affinity (kJ/mol) |
| --- | --- | --- |
| Sc1cc(Cl)[nH+][nH]1 | N | 870.6 |
| [SH2+]c1cc(Cl)n[nH]1 | S | 717.5 |

CC(C)C1CNCC1F:

| ion formed | atom | proton affinity (kJ/mol) |
| --- | --- | --- |
| CC(C)C1C[NH2+]CC1F | N | 941.5 |